Conformers, calculated (gas phase, atoms numbered as in the SMILES, hydrogens last, ±0.4 kJ/mol):

N#C[C@@H]1C[C@@H](C(F)F)[C@H](OC(F)(F)F)[C@H](F)[C@H]1C(N)=O:

conformer,shape,energy above the lowest (kJ/mol)
1,C4-C5-C6-F7 -179°; C5-C9-O10-C11 106°; C9-O10-C11-F12 62°; C15-C17-C18-N19 -115°; C17-C18-N19-H29 179°; C2 on C3 equatorial; C6 on C5 axial; O10 on C9 axial; F16 on C15 equatorial; C18 on C17 equatorial,0.00
2,C4-C5-C6-F7 -58°; C5-C9-O10-C11 107°; C9-O10-C11-F12 -178°; C15-C17-C18-N19 -124°; C17-C18-N19-H29 -175°; C2 on C3 equatorial; C6 on C5 axial; O10 on C9 axial; F16 on C15 equatorial; C18 on C17 equatorial,1.40
3,C4-C5-C6-F7 55°; C5-C9-O10-C11 140°; C9-O10-C11-F12 179°; C15-C17-C18-N19 -155°; C17-C18-N19-H29 -8°,1.96

N#C[C@@H]1C[C@H](C(F)F)[C@@H](OC(F)(F)F)[C@@H](F)[C@H]1C(N)=O:

conformer,shape,energy above the lowest (kJ/mol)
1,C4-C5-C6-F7 59°; C5-C9-O10-C11 -137°; C9-O10-C11-F12 -175°; C15-C17-C18-N19 142°; C17-C18-N19-H29 18°; C2 on C3 equatorial; C6 on C5 equatorial; O10 on C9 equatorial; F16 on C15 axial; C18 on C17 equatorial,0.00
2,C4-C5-C6-F7 -59°; C5-C9-O10-C11 -139°; C9-O10-C11-F12 64°; C15-C17-C18-N19 -79°; C17-C18-N19-H29 -20°; C2 on C3 equatorial; C6 on C5 equatorial; O10 on C9 equatorial; F16 on C15 axial; C18 on C17 equatorial,2.82
3,C4-C5-C6-F7 -59°; C5-C9-O10-C11 -140°; C9-O10-C11-F12 63°; C15-C17-C18-N19 68°; C17-C18-N19-H29 -20°; C2 on C3 equatorial; C6 on C5 equatorial; O10 on C9 equatorial; F16 on C15 axial; C18 on C17 equatorial,3.79
4,C4-C5-C6-F7 171°; C5-C9-O10-C11 -137°; C9-O10-C11-F12 62°; C15-C17-C18-N19 -76°; C17-C18-N19-H29 -17°; C2 on C3 equatorial; C6 on C5 equatorial; O10 on C9 equatorial; F16 on C15 axial; C18 on C17 equatorial,12.61
5,C4-C5-C6-F7 -70°; C5-C9-O10-C11 -137°; C9-O10-C11-F12 61°; C15-C17-C18-N19 66°; C17-C18-N19-H29 -20°; C2 on C3 equatorial; C6 on C5 equatorial; O10 on C9 equatorial; F16 on C15 axial; C18 on C17 equatorial,13.97

CC#C[C@@H](Cc1ccc(Cl)cc1)C(=O)O:

conformer,shape,energy above the lowest (kJ/mol)
1,C3-C4-C5-C6 -173°; C4-C5-C6-C7 82°; C3-C4-C13-O14 -89°; C4-C13-O15-H26 -178°,0.00
2,C3-C4-C5-C6 -63°; C4-C5-C6-C7 93°; C3-C4-C13-O14 -107°; C4-C13-O15-H26 -178°,2.55
3,C3-C4-C5-C6 63°; C4-C5-C6-C7 92°; C3-C4-C13-O14 -169°; C4-C13-O15-H26 178°,2.87
4,C3-C4-C5-C6 -179°; C4-C5-C6-C7 78°; C3-C4-C13-O14 111°; C4-C13-O15-H26 179°,3.84
5,C3-C4-C5-C6 -64°; C4-C5-C6-C7 -85°; C3-C4-C13-O14 128°; C4-C13-O15-H26 -178°,4.01

CSCNC(=O)NCSC:

conformer,shape,energy above the lowest (kJ/mol)
1,C1-S2-C3-N4 -65°; S2-C3-N4-C5 106°; C3-N4-C5-O6 7°; N4-C5-N7-C8 175°; C5-N7-C8-S9 -102°,0.00
2,C1-S2-C3-N4 -63°; S2-C3-N4-C5 99°; C3-N4-C5-O6 10°; N4-C5-N7-C8 -21°; C5-N7-C8-S9 79°,1.02
3,C1-S2-C3-N4 67°; S2-C3-N4-C5 -110°; C3-N4-C5-O6 -1°; N4-C5-N7-C8 -28°; C5-N7-C8-S9 81°,4.64
4,C1-S2-C3-N4 -171°; S2-C3-N4-C5 79°; C3-N4-C5-O6 171°; N4-C5-N7-C8 -172°; C5-N7-C8-S9 100°,7.85
5,C1-S2-C3-N4 -69°; S2-C3-N4-C5 -176°; C3-N4-C5-O6 159°; N4-C5-N7-C8 -167°; C5-N7-C8-S9 97°,11.57

CC(=O)NC=C=CCc1ccc([N+](=O)[O-])cc1:

conformer,shape,energy above the lowest (kJ/mol)
1,C1-C2-N4-C5 -178°; C2-N4-C5-C6 -179°; C6-C7-C8-C9 -113°; C7-C8-C9-C10 -95°; C11-C12-N13-O14 -1°,0.00
2,C1-C2-N4-C5 -179°; C2-N4-C5-C6 -179°; C6-C7-C8-C9 -114°; C7-C8-C9-C10 -100°; C11-C12-N13-O14 178°,0.02
3,C1-C2-N4-C5 -178°; C2-N4-C5-C6 180°; C6-C7-C8-C9 118°; C7-C8-C9-C10 -74°; C11-C12-N13-O14 178°,0.02
4,C1-C2-N4-C5 -178°; C2-N4-C5-C6 -179°; C6-C7-C8-C9 116°; C7-C8-C9-C10 101°; C11-C12-N13-O14 180°,0.04
5,C1-C2-N4-C5 177°; C2-N4-C5-C6 -178°; C6-C7-C8-C9 119°; C7-C8-C9-C10 -57°; C11-C12-N13-O14 179°,0.09

C=C[C@@H](OC#N)c1ccc(F)cc1:

conformer,shape,energy above the lowest (kJ/mol)
1,C1-C2-C3-O4 -3°; C2-C3-O4-C5 -173°; C2-C3-C7-C8 141°,0.00
2,C1-C2-C3-O4 110°; C2-C3-O4-C5 -64°; C2-C3-C7-C8 101°,1.54
3,C1-C2-C3-O4 2°; C2-C3-O4-C5 74°; C2-C3-C7-C8 146°,1.70
4,C1-C2-C3-O4 -143°; C2-C3-O4-C5 59°; C2-C3-C7-C8 130°,2.69
5,C1-C2-C3-O4 115°; C2-C3-O4-C5 62°; C2-C3-C7-C8 -41°,3.13